Geometry (computed, isolated molecules, Å, at the energy minimum)

CO/C=C\C=C\CO, C6H10O2

18
CO/C=C\C=C\CO
H -0.83 2.70 -1.21
H -1.36 -3.78 0.22
C -0.64 -3.49 -0.54
H 0.99 -0.23 1.91
H -0.88 3.77 0.20
C 0.01 0.67 0.17
O -0.35 -2.10 -0.47
H -1.06 -3.68 -1.52
H 0.76 2.22 1.39
C 0.22 1.96 0.49
C 0.46 -0.44 0.99
H 0.28 -4.08 -0.42
H 0.61 -2.53 1.31
H 1.46 3.31 -1.25
C 0.27 -1.73 0.67
C -0.25 3.09 -0.37
O 0.83 3.89 -0.83
H -0.53 0.43 -0.73

Rotational constants (GHz): 6.868, 0.653, 0.620

CO/C=C/C=C\Cc1ccccc1, C12H14O

27
CO/C=C/C=C\Cc1ccccc1
H 0.81 -1.51 2.26
H -2.00 3.60 0.83
C 2.98 -1.82 -2.15
H -0.54 -1.00 -0.80
C 1.41 0.02 0.80
H -1.37 -0.77 2.76
H -0.29 -2.26 -2.90
H -3.64 3.88 0.20
C -2.72 1.25 1.83
H -0.95 1.55 0.73
H 1.97 -2.80 -3.76
C -0.79 -0.20 2.04
C 2.83 -1.09 -0.97
C 1.86 -2.24 -2.85
H -3.25 0.66 2.57
C 0.46 -0.61 1.77
C 0.59 -1.93 -2.36
H 1.07 1.03 0.54
C 1.57 -0.78 -0.48
C -1.47 0.95 1.46
H 2.38 0.14 1.27
H 3.71 -0.76 -0.43
C -2.90 3.12 0.43
C 0.45 -1.21 -1.18
H 3.97 -2.05 -2.52
H -2.64 2.57 -0.47
O -3.49 2.27 1.39

Rotational constants (GHz): 1.655, 0.324, 0.298

CO/C=C\C=C/N, C5H9NO

16
CO/C=C\C=C/N
C 2.47 -0.34 0.30
H -0.74 0.97 -2.32
H -3.05 -0.68 0.79
H -2.55 -0.45 -1.47
H 2.67 -0.75 1.28
H -1.62 -0.18 2.49
C -0.60 0.46 -1.38
H 1.45 0.97 -1.49
C -1.78 -0.13 -0.78
H 2.80 -1.05 -0.46
N -1.37 0.22 1.60
C 0.67 0.47 -0.94
C -2.09 -0.25 0.53
H 3.01 0.60 0.18
O 1.07 -0.14 0.22
H -0.37 0.27 1.46

Rotational constants (GHz): 4.413, 1.851, 1.381

CO/C=C\C=C\N, C5H9NO

16
CO/C=C\C=C\N
H -0.04 0.78 1.06
O 1.27 0.61 -1.14
N -1.80 0.17 3.01
C 1.84 1.02 -2.36
H 1.07 1.33 -3.07
H 0.66 -1.11 -2.15
C -0.35 -0.89 -0.29
H -0.88 -1.82 -0.44
C -0.59 -0.14 0.93
H -1.14 0.90 3.25
H -2.02 -0.40 3.81
H -2.00 -1.47 1.74
C -1.45 -0.55 1.87
H 2.44 0.23 -2.81
H 2.48 1.87 -2.14
C 0.51 -0.52 -1.25

Rotational constants (GHz): 9.635, 0.989, 0.905

CO/C=C/C=C/N(C)C, C7H13NO

22
CO/C=C/C=C/N(C)C
H 1.15 2.76 -0.09
H -1.27 0.14 -1.07
H -0.39 2.71 -3.32
H -1.36 1.27 -3.03
C 1.13 2.49 -1.15
H -1.80 -2.60 2.60
C -0.38 0.67 -0.73
H 0.37 1.11 -3.40
C -0.38 1.72 -2.88
O 0.25 -2.51 2.91
C 0.54 -1.43 2.14
H -0.81 -3.62 1.52
H -0.99 -4.06 3.23
N -0.11 1.82 -1.46
C -0.13 -0.97 1.07
H 2.01 1.87 -1.37
C 0.30 0.19 0.33
H 1.19 3.41 -1.74
H 1.44 -0.94 2.49
H 1.20 0.69 0.67
H -1.03 -1.47 0.74
C -0.91 -3.23 2.53

Rotational constants (GHz): 5.357, 0.532, 0.492

CO/C=C\C=C\N(C)C, C7H13NO

22
CO/C=C\C=C\N(C)C
C -1.30 1.06 -0.24
O -2.69 -0.83 -0.44
H 1.52 -1.51 1.27
C -4.05 -1.21 -0.33
H -4.47 -0.90 0.63
N 2.29 0.31 0.60
H 2.13 -1.56 -0.39
H 4.35 0.56 0.59
H -4.64 -0.78 -1.14
C 3.48 0.90 0.04
H 3.26 -1.48 0.98
C 1.09 0.91 0.23
H -3.38 1.12 -0.65
H -0.19 -0.77 0.09
H 1.17 1.99 0.15
H 3.42 1.99 0.13
H -4.08 -2.29 -0.40
H 3.61 0.66 -1.02
C 2.30 -1.14 0.61
C -0.10 0.31 0.04
C -2.50 0.52 -0.44
H -1.23 2.14 -0.29

Rotational constants (GHz): 4.660, 0.580, 0.525